Relaxed molecules, calculated positions (pm). Atoms in the order of the SMILES, hydrogens last

O1: at (-211.6, -113.0, -101.6)
C2: at (-123.7, -91.8, -30.4)
C3: at (-22.6, -68.4, 52.1)
C4: at (68.6, 42.1, 26.6)
O5: at (163.4, 70.6, 94.9)
O6: at (34.5, 111.1, -85.0)
H7: at (-8.5, -132.1, 137.5)
H8: at (99.9, 181.4, -94.0)

SMILES: O=C=CC(=O)O

---

N1: at (-177.7, -59.2, -311.2)
N2: at (-80.5, -59.6, -253.4)
N3: at (28.4, -74.7, -196.2)
C4: at (77.6, 45.4, -127.5)
C5: at (14.8, 62.6, 9.7)
O6: at (-121.9, 88.1, -11.7)
C7: at (37.7, -62.4, 93.1)
N8: at (-2.6, -42.6, 235.8)
O9: at (57.9, -105.8, 320.2)
O10: at (-95.3, 34.5, 259.0)
H11: at (185.1, 32.9, -118.0)
H12: at (57.8, 135.3, -186.0)
H13: at (63.4, 147.6, 59.0)
H14: at (-163.0, 95.0, 75.2)
H15: at (-23.2, -144.7, 56.0)
H16: at (141.9, -92.5, 95.9)

SMILES: [N-]=[N+]=NC[C@@H](O)C[N+](=O)[O-]